Electron affinities of radicals, computed (gas phase, 298.15 K, machine-learned potential, ±0.5 kcal/mol)

radical: anion; electron affinity (kcal/mol)
- O=S(=O)([CH]S)NCC1CC1: O=S(=O)([CH-]S)NCC1CC1; 50.5
- O=S(=O)(C[S])NCC1CC1: O=S(=O)(C[S-])NCC1CC1; 71.5
- O=S(=O)(CS)[N]CC1CC1: O=S(=O)(CS)[N-]CC1CC1; 73.6
- C=CC1=NC=N[N]1: C=Cc1ncn[n-]1; 74.4
- [O]P(=O)(O)CCF: O=P([O-])(O)CCF; 103.2